Geometry of C#CCC=C=CF, C6H5F (computed, isolated molecules, Å, at the energy minimum):

12
C#CCC=C=CF C6H5F
F 0.43 -3.16 1.94
C -0.12 0.12 0.74
C 1.04 -2.16 1.27
H -0.02 0.94 1.43
C 0.02 2.47 -1.85
H 0.41 3.31 -2.38
C -0.42 1.52 -1.25
C 0.44 -1.03 1.02
H 2.04 -2.41 0.97
C -0.93 0.37 -0.51
H -1.97 0.56 -0.24
H -0.91 -0.52 -1.14

Rotational constants (GHz): 13.102, 0.919, 0.899